Computed conformers (isolated molecules, atoms numbered as in the SMILES, hydrogens last, machine-learned potential, ±0.4 kJ/mol):

N#CCCNC(=O)[C@@H](N)c1ccc([N+](=O)[O-])cc1

| conformer | shape | ΔE (kJ/mol) |
| --- | --- | --- |
| 1 | C2-C3-C4-N5 -54°; C3-C4-N5-C6 -68°; C4-N5-C6-O7 -6°; N5-C6-C8-N9 -23°; C6-C8-N9-H25 -72° | 0.00 |
| 2 | C2-C3-C4-N5 47°; C3-C4-N5-C6 60°; C4-N5-C6-O7 11°; N5-C6-C8-N9 14°; C6-C8-N9-H25 -161°; hydrogen bond N5-H···N9 2.11 Å | 3.76 |
| 3 | C2-C3-C4-N5 47°; C3-C4-N5-C6 61°; C4-N5-C6-O7 11°; N5-C6-C8-N9 12°; C6-C8-N9-H25 -159°; hydrogen bond N5-H···N9 2.12 Å | 3.79 |
| 4 | C2-C3-C4-N5 179°; C3-C4-N5-C6 73°; C4-N5-C6-O7 3°; N5-C6-C8-N9 -22°; C6-C8-N9-H25 -72° | 6.38 |
| 5 | C2-C3-C4-N5 -55°; C3-C4-N5-C6 -68°; C4-N5-C6-O7 -14°; N5-C6-C8-N9 157°; C6-C8-N9-H25 151° | 8.34 |

N#CCCNC(=O)CN

| conformer | shape | ΔE (kJ/mol) |
| --- | --- | --- |
| 1 | C2-C3-C4-N5 -59°; C3-C4-N5-C6 -72°; C4-N5-C6-O7 -4°; N5-C6-C8-N9 -16°; C6-C8-N9-H17 156° | 0.00 |
| 2 | C2-C3-C4-N5 62°; C3-C4-N5-C6 72°; C4-N5-C6-O7 4°; N5-C6-C8-N9 -12°; C6-C8-N9-H17 -90° | 1.25 |
| 3 | C2-C3-C4-N5 178°; C3-C4-N5-C6 74°; C4-N5-C6-O7 0°; N5-C6-C8-N9 -13°; C6-C8-N9-H17 -88° | 5.35 |
| 4 | C2-C3-C4-N5 179°; C3-C4-N5-C6 75°; C4-N5-C6-O7 -3°; N5-C6-C8-N9 14°; C6-C8-N9-H17 -152° | 5.75 |